# Calculated reaction thermochemistry (gas phase, 298.15 K, from a machine-learned potential, ±0.6 kcal/mol)

reaction	type	ΔH (kcal/mol)	ΔG (kcal/mol)
CS(=O)(=O)CCCC=O + water (O) → CS(=O)(=O)CCCC(O)O	hydration of the carbonyl group	-8.2	4.0
CSCC(C)CC=O + hydrogen peroxide (OO) → CC(CC=O)CS(C)=O + water (O)	oxidation of the sulfur atom with hydrogen peroxide	-52.2	-50.3